Electron affinities of radicals, computed (isolated molecules, 298.15 K, ±0.5 kcal/mol)

radical: anion, electron affinity (kcal/mol)
[NH]CCC1CO1: [NH-]CCC1CO1, 21.0
CC(C)(C)[CH]C(=O)CF: CC(C)(C)[CH-]C(=O)CF, 48.7
CC(C)(C)CC(=O)[CH]F: CC(C)(C)CC(=O)[CH-]F, 42.6
COc1ccc([NH])cn1: COc1ccc([NH-])cn1, 36.4
CP(C)C(=O)[CH]C1CC1: CP(C)C(=O)[CH-]C1CC1, 46.4
[O]OCCC1CO1: [O-]OCCC1CO1, 35.6
C=Cc1cc([S])n[nH]1: C=Cc1cc([S-])n[nH]1, 51.8
C=CC1=CC(S)=N[N]1: C=Cc1cc(S)n[n-]1, 65.4
O=C([CH]Br)OCO: O=C([CH-]Br)OCO, 54.6